Calculated reaction thermochemistry (gas phase, 298.15 K, ±3 kJ/mol)

{"reaction": "NCC1C=CCC=C1 + ClCl = NCC1C=CC(Cl)C=C1 + Cl", "reaction_enthalpy_kj_per_mol": -128, "gibbs_energy_of_reaction_kj_per_mol": -125}
{"reaction": "NCC1C=CCC=C1 + C = CC1C=CCC=C1 + CN", "reaction_enthalpy_kj_per_mol": 24, "gibbs_energy_of_reaction_kj_per_mol": 16}
{"reaction": "NCC1C=CCC=C1 + Cl = NCC1C=CCC(Cl)C1", "reaction_enthalpy_kj_per_mol": -57, "gibbs_energy_of_reaction_kj_per_mol": -10}
{"reaction": "NCC1C=CCC=C1 + Br = NCC1C=CCCC1Br", "reaction_enthalpy_kj_per_mol": -65, "gibbs_energy_of_reaction_kj_per_mol": -19}
{"reaction": "C=CCC(=O)NCC=O + O = CC(O)CC(=O)NCC=O", "reaction_enthalpy_kj_per_mol": -65, "gibbs_energy_of_reaction_kj_per_mol": -15}
{"reaction": "C=CCC(=O)NCC=O + O = C=CCC(=O)O + NCC=O", "reaction_enthalpy_kj_per_mol": 29, "gibbs_energy_of_reaction_kj_per_mol": 22}
{"reaction": "C=CCC(=O)NCC=O + [H][H] = C=CCC(=O)NCCO", "reaction_enthalpy_kj_per_mol": -74, "gibbs_energy_of_reaction_kj_per_mol": -35}
{"reaction": "C=CCC(=O)NCC=O + O = C=CCC(=O)NCC(O)O", "reaction_enthalpy_kj_per_mol": -37, "gibbs_energy_of_reaction_kj_per_mol": 13}
{"reaction": "Nc1cc(CO)ccn1 + ClCl = Nc1cc(CO)c(Cl)cn1 + Cl", "reaction_enthalpy_kj_per_mol": -122, "gibbs_energy_of_reaction_kj_per_mol": -119}
{"reaction": "Nc1cc(CO)ccn1 + O[N+](=O)[O-] = Nc1nccc(CO)c1[N+](=O)[O-] + O", "reaction_enthalpy_kj_per_mol": -124, "gibbs_energy_of_reaction_kj_per_mol": -114}
{"reaction": "Nc1cc(CO)ccn1 + C = CO + Cc1ccnc(N)c1", "reaction_enthalpy_kj_per_mol": 17, "gibbs_energy_of_reaction_kj_per_mol": 7}
{"reaction": "Nc1cc(CO)ccn1 + ClCl = Nc1nccc(CO)c1Cl + Cl", "reaction_enthalpy_kj_per_mol": -126, "gibbs_energy_of_reaction_kj_per_mol": -123}
{"reaction": "C#COc1cnc(O)s1 + ClCl = C#COc1sc(O)nc1Cl + Cl", "reaction_enthalpy_kj_per_mol": -108, "gibbs_energy_of_reaction_kj_per_mol": -107}
{"reaction": "C#COc1cnc(O)s1 + O[N+](=O)[O-] = C#COc1sc(O)nc1[N+](=O)[O-] + O", "reaction_enthalpy_kj_per_mol": -95, "gibbs_energy_of_reaction_kj_per_mol": -89}
{"reaction": "C#COc1cnc(O)s1 + [H][H] = C=COc1cnc(O)s1", "reaction_enthalpy_kj_per_mol": -226, "gibbs_energy_of_reaction_kj_per_mol": -189}
{"reaction": "Fc1cn[nH]c1Br + Cl = Fc1cn[nH]c1Cl + Br", "reaction_enthalpy_kj_per_mol": 6, "gibbs_energy_of_reaction_kj_per_mol": 6}
{"reaction": "Fc1cn[nH]c1Br + ClCl = Fc1c(Cl)n[nH]c1Br + Cl", "reaction_enthalpy_kj_per_mol": -108, "gibbs_energy_of_reaction_kj_per_mol": -106}
{"reaction": "Fc1cn[nH]c1Br + O[N+](=O)[O-] = O=[N+]([O-])c1n[nH]c(Br)c1F + O", "reaction_enthalpy_kj_per_mol": -90, "gibbs_energy_of_reaction_kj_per_mol": -85}
{"reaction": "C=CCC(N)CC(N)=O + Br = CC(Br)CC(N)CC(N)=O", "reaction_enthalpy_kj_per_mol": -79, "gibbs_energy_of_reaction_kj_per_mol": -34}
{"reaction": "C=CCC(N)CC(N)=O + C=CC=C = NC(=O)CC(N)CC1CC=CCC1", "reaction_enthalpy_kj_per_mol": -162, "gibbs_energy_of_reaction_kj_per_mol": -98}
{"reaction": "C=CCC(N)CC(N)=O + O = CC(O)CC(N)CC(N)=O", "reaction_enthalpy_kj_per_mol": -53, "gibbs_energy_of_reaction_kj_per_mol": -5}
{"reaction": "C=CCC(N)CC(N)=O + Br = NC(=O)CC(N)CCCBr", "reaction_enthalpy_kj_per_mol": -70, "gibbs_energy_of_reaction_kj_per_mol": -24}
{"reaction": "CS(=O)(=O)OCO = CS(=O)(=O)OC=O + [H][H]", "reaction_enthalpy_kj_per_mol": 60, "gibbs_energy_of_reaction_kj_per_mol": 23}
{"reaction": "CS(=O)(=O)OCO + ClCl = CS(=O)(=O)OC(O)Cl + Cl", "reaction_enthalpy_kj_per_mol": -126, "gibbs_energy_of_reaction_kj_per_mol": -121}
{"reaction": "CS(=O)(=O)OCO + ClCl = O=S(=O)(CCl)OCO + Cl", "reaction_enthalpy_kj_per_mol": -93, "gibbs_energy_of_reaction_kj_per_mol": -90}
{"reaction": "CS(=O)(=O)OCO + O = CS(=O)(=O)O + OCO", "reaction_enthalpy_kj_per_mol": 14, "gibbs_energy_of_reaction_kj_per_mol": 8}
{"reaction": "Cc1cnns1 + ClCl = ClCc1cnns1 + Cl", "reaction_enthalpy_kj_per_mol": -102, "gibbs_energy_of_reaction_kj_per_mol": -100}
{"reaction": "Cc1cnns1 + O[N+](=O)[O-] = Cc1snnc1[N+](=O)[O-] + O", "reaction_enthalpy_kj_per_mol": -97, "gibbs_energy_of_reaction_kj_per_mol": -91}
{"reaction": "Cc1cnns1 + ClCl = Cc1snnc1Cl + Cl", "reaction_enthalpy_kj_per_mol": -112, "gibbs_energy_of_reaction_kj_per_mol": -112}